Calculated isomers (isolated molecules, 298.15 K)

**C11H13NO3S (±1.1 kJ/mol)**

isomer	ΔH relative to the lowest isomer listed (kJ/mol)
Cc1ccc(/C=N\OC(=O)C[S@@](C)=O)cc1	4.3
Cc1ccc(/C=N/OC(=O)C[S@@](C)=O)cc1	0.0

**C5H11NO4S (±2 kJ/mol)**

isomer	ΔH relative to the lowest isomer listed (kJ/mol)
CC(=O)CS(=O)(=O)NCCO	70.6
COCS(=O)(=O)NCC(C)=O	126.7
COCNS(=O)(=O)CC(C)=O	113.0
CCNS(=O)(=O)COC(C)=O	45.4
CCCS(=O)(=O)NCC(=O)O	0.0

**C12H13NO (±1 kJ/mol)**

isomer	ΔH relative to the lowest isomer listed (kJ/mol)
C#CCC/C(O)=C\c1ccc(N)cc1	8.9
C#CCC/C(O)=C/c1ccc(N)cc1	0.0

**C21H22N2 (±4 kJ/mol)**

isomer	ΔH relative to the lowest isomer listed (kJ/mol)
Cc1ccc2ccc([C@@H](C)CN)cc2c1/C=N/c1ccccc1	8.2
CNc1cccc2cccc(CNC3Cc4ccccc4C3)c12	0.0

**C9H15F (±0.8 kJ/mol)**

isomer	ΔH relative to the lowest isomer listed (kJ/mol)
F[C@@H]1CC[C@H](C2CCC2)C1	0.0
F[C@@H]1CC[C@@H](C2CCC2)C1	0.2

**C6H13N3O2 (±2 kJ/mol)**

isomer	ΔH relative to the lowest isomer listed (kJ/mol)
CC(=O)NCNC(=O)CCN	10.6
CC(=O)NCN(C)C(=O)CN	48.2
CN(CCN)C(=O)CC(N)=O	34.2
CC(=O)NCC(=O)NCCN	27.3
CN(CC(N)=O)C(=O)CCN	35.8
CC(=O)NCC(=O)N(C)CN	45.6
CC(=O)NC[C@@H](N)NC(C)=O	0.0
N[C@@H]1CCC[C@H](N[N+](=O)[O-])C1	381.6

**C5H11NOSi (±0.8 kJ/mol)**

isomer	ΔH relative to the lowest isomer listed (kJ/mol)
NC/C=C\[C@@H]([SiH3])C=O	4.4
NC/C=C/[C@@H]([SiH3])C=O	0.0

**C7H9F3O3 (±2 kJ/mol)**

isomer	ΔH relative to the lowest isomer listed (kJ/mol)
COCC(=O)CCC(=O)C(F)(F)F	138.8
CCC(=O)CCC(=O)OC(F)(F)F	0.0
O=C1[C@@H](CO)CC[C@@H]1OC(F)(F)F	69.4
COC(=O)[C@@H]1CO[C@@H](C(F)(F)F)C1	50.9
C#CCCOCOCOC(F)(F)F	285.3
COC(=O)[C@@H]1C[C@@H](C(F)(F)F)CO1	54.8
CC(=O)O[C@@H]1C[C@@H](C(F)(F)F)CO1	10.9
O=C(O)[C@@H]1CCC[C@H](C(F)(F)F)O1	1.0
CC(C)C(=O)CC(=O)OC(F)(F)F	16.8
CC#CCOCOCOC(F)(F)F	278.2
C=C(C)COC(=O)OCC(F)(F)F	74.4
CC(=O)O[C@@H]1CO[C@@H](C(F)(F)F)C1	33.7